Calculated electron affinities of radicals (isolated molecules, 298.15 K, ±0.5 kcal/mol)

| radical | anion | electron affinity (kcal/mol) |
| --- | --- | --- |
| [NH]CCOC(=O)C(N)Br | [NH-]CCOC(=O)C(N)Br | 27.9 |
| NCCOC(=O)[C](N)Br | NCCOC(=O)[C-](N)Br | 37.6 |